## Calculated bonds broken and formed (gas phase, 298.15 K, bond dissociation enthalpies in kJ/mol, machine-learned potential, ±2 kJ/mol)

piperidine (C1CCNCC1) + chloromethane (CCl) -> methane (C) + ClN1CCCCC1; broken H-N in piperidine (C1CCNCC1) 397.7, C-Cl in chloromethane (CCl) 349.7; formed H-C in methane (C) 438.0, N-Cl in ClN1CCCCC1 249.0; ΔH 747.4 - 687.0 = 60.4 kJ/mol

C=CC1CCCC(F)N1 + ammonia (N) -> NC1CCCC(F)N1 + ethylene (C=C); broken C-C in C=CC1CCCC(F)N1 400.2, N-H in ammonia (N) 448.6; formed C-N in NC1CCCC(F)N1 336.8, C-H in ethylene (C=C) 462.1; ΔH 848.8 - 798.9 = 49.9 kJ/mol

CC1CCCC(CO)N1 + bromine (BrBr) -> CC1CCCC(Br)N1 + OCBr; broken C-C in CC1CCCC(CO)N1 342.4, Br-Br in bromine (BrBr) 192.5; formed C-Br in CC1CCCC(Br)N1 295.3, C-Br in OCBr 287.5; ΔH 534.9 - 582.8 = -47.9 kJ/mol

CCC1CCCC(C)N1 + hydrogen peroxide (OO) -> ethanol (CCO) + CC1CCCC(O)N1; broken C-C in CCC1CCCC(C)N1 345.0, O-O in hydrogen peroxide (OO) 209.5; formed C-O in ethanol (CCO) 392.7, C-O in CC1CCCC(O)N1 391.6; ΔH 554.5 - 784.3 = -229.8 kJ/mol

CCC1CCCC(O)N1 + bromine (BrBr) -> CC(Br)C1CCCC(O)N1 + hydrogen bromide (Br); broken C-H in CCC1CCCC(O)N1 414.5, Br-Br in bromine (BrBr) 192.5; formed C-Br in CC(Br)C1CCCC(O)N1 300.0, H-Br in hydrogen bromide (Br) 364.7; ΔH 607.0 - 664.7 = -57.7 kJ/mol